**Conformers (computed, isolated molecules, atoms numbered as in the SMILES, hydrogens last, machine-learned potential, ±0.4 kJ/mol)**

CP(C)/N=C\C=C\C1CC1

{"conformer": "1", "shape": "C1-P2-N4-C5 77°; N4-C5-C6-C7 -175°; C6-C7-C8-C9 13°", "delta_e_kj_per_mol": 0.00}
{"conformer": "2", "shape": "C1-P2-N4-C5 -178°; N4-C5-C6-C7 176°; C6-C7-C8-C9 67°", "delta_e_kj_per_mol": 0.13}
{"conformer": "3", "shape": "C1-P2-N4-C5 156°; N4-C5-C6-C7 28°; C6-C7-C8-C9 82°", "delta_e_kj_per_mol": 14.41}
{"conformer": "4", "shape": "C1-P2-N4-C5 -154°; N4-C5-C6-C7 46°; C6-C7-C8-C9 91°", "delta_e_kj_per_mol": 26.01}

C=C[C@@H](C[C@H](C=C)P(C)C)B(O)O

{"conformer": "1", "shape": "C1-C2-C3-C4 135°; C2-C3-C4-C5 -63°; C3-C4-C5-C6 -65°; C4-C5-C6-C7 123°; C4-C5-P8-C9 -70°", "delta_e_kj_per_mol": 0.00}
{"conformer": "2", "shape": "C1-C2-C3-C4 122°; C2-C3-C4-C5 -65°; C3-C4-C5-C6 -66°; C4-C5-C6-C7 123°; C4-C5-P8-C9 -71°", "delta_e_kj_per_mol": 18.85}
{"conformer": "3", "shape": "C1-C2-C3-C4 118°; C2-C3-C4-C5 -63°; C3-C4-C5-C6 -62°; C4-C5-C6-C7 134°; C4-C5-P8-C9 -176°", "delta_e_kj_per_mol": 19.64}
{"conformer": "4", "shape": "C1-C2-C3-C4 124°; C2-C3-C4-C5 -166°; C3-C4-C5-C6 -60°; C4-C5-C6-C7 120°; C4-C5-P8-C9 -70°", "delta_e_kj_per_mol": 20.48}

C=CC[C@@H](N)CC#N

{"conformer": "1", "shape": "C1-C2-C3-C4 -113°; C2-C3-C4-N5 66°; C3-C4-N5-H15 -54°; C3-C4-C6-C7 180°", "delta_e_kj_per_mol": 0.00}
{"conformer": "2", "shape": "C1-C2-C3-C4 -113°; C2-C3-C4-N5 67°; C3-C4-N5-H15 -49°; C3-C4-C6-C7 65°", "delta_e_kj_per_mol": 1.31}
{"conformer": "3", "shape": "C1-C2-C3-C4 115°; C2-C3-C4-N5 176°; C3-C4-N5-H15 -179°; C3-C4-C6-C7 -61°", "delta_e_kj_per_mol": 2.00}
{"conformer": "4", "shape": "C1-C2-C3-C4 -123°; C2-C3-C4-N5 -62°; C3-C4-N5-H15 -62°; C3-C4-C6-C7 177°", "delta_e_kj_per_mol": 3.88}
{"conformer": "5", "shape": "C1-C2-C3-C4 -117°; C2-C3-C4-N5 -62°; C3-C4-N5-H15 -57°; C3-C4-C6-C7 60°", "delta_e_kj_per_mol": 5.11}

CSC[C@@H]([C@@H]1NC[C@@](O)(CCO)N1)n1ncnn1

{"conformer": "1", "shape": "C1-S2-C3-C4 73°; S2-C3-C4-C5 70°; C3-C4-C5-N6 -169°; C7-C8-O9-H29 89°; C7-C8-C10-C11 -56°; hydrogen bond O9-H···O12 1.92 Å", "delta_e_kj_per_mol": 0.00}
{"conformer": "2", "shape": "C1-S2-C3-C4 -85°; S2-C3-C4-C5 -59°; C3-C4-C5-N6 -62°; C7-C8-O9-H29 -75°; C7-C8-C10-C11 60°; hydrogen bond N6-H···O12 2.17 Å", "delta_e_kj_per_mol": 0.86}
{"conformer": "3", "shape": "C1-S2-C3-C4 -60°; S2-C3-C4-C5 -173°; C3-C4-C5-N6 -65°; C7-C8-O9-H29 -145°; C7-C8-C10-C11 -65°", "delta_e_kj_per_mol": 2.14}
{"conformer": "4", "shape": "C1-S2-C3-C4 -98°; S2-C3-C4-C5 61°; C3-C4-C5-N6 -169°; C7-C8-O9-H29 -47°; C7-C8-C10-C11 180°; hydrogen bond N6-H···N18 2.27 Å; hydrogen bond O12-H···O9 1.99 Å", "delta_e_kj_per_mol": 4.74}
{"conformer": "5", "shape": "C1-S2-C3-C4 -176°; S2-C3-C4-C5 71°; C3-C4-C5-N6 -167°; C7-C8-O9-H29 -42°; C7-C8-C10-C11 67°; hydrogen bond N6-H···N18 2.28 Å; hydrogen bond O12-H···N13 1.98 Å", "delta_e_kj_per_mol": 5.23}

CSC[C@@H]([C@H]1NC[C@](O)(CCO)N1)n1ncnn1

{"conformer": "1", "shape": "C1-S2-C3-C4 77°; S2-C3-C4-C5 163°; C3-C4-C5-N6 58°; C7-C8-O9-H29 -89°; C7-C8-C10-C11 57°; hydrogen bond N6-H···N18 2.26 Å; hydrogen bond O9-H···O12 1.92 Å", "delta_e_kj_per_mol": 0.00}
{"conformer": "2", "shape": "C1-S2-C3-C4 -65°; S2-C3-C4-C5 178°; C3-C4-C5-N6 55°; C7-C8-O9-H29 48°; C7-C8-C10-C11 64°; hydrogen bond N6-H···N18 2.26 Å; hydrogen bond O12-H···O9 1.98 Å", "delta_e_kj_per_mol": 4.10}
{"conformer": "3", "shape": "C1-S2-C3-C4 -172°; S2-C3-C4-C5 -53°; C3-C4-C5-N6 -166°; C7-C8-O9-H29 56°; C7-C8-C10-C11 66°; hydrogen bond O12-H···O9 1.97 Å", "delta_e_kj_per_mol": 4.41}
{"conformer": "4", "shape": "C1-S2-C3-C4 178°; S2-C3-C4-C5 65°; C3-C4-C5-N6 57°; C7-C8-O9-H29 139°; C7-C8-C10-C11 -59°; hydrogen bond N6-H···N18 2.21 Å; hydrogen bond N13-H···O12 2.05 Å", "delta_e_kj_per_mol": 9.38}
{"conformer": "5", "shape": "C1-S2-C3-C4 -60°; S2-C3-C4-C5 -175°; C3-C4-C5-N6 179°; C7-C8-O9-H29 48°; C7-C8-C10-C11 68°", "delta_e_kj_per_mol": 10.85}

COC(=O)[C@@H]1CSCC[C@H]2SCC[C@H]21

{"conformer": "1", "shape": "C1-O2-C3-O4 1°; O2-C3-C5-C6 -126°", "delta_e_kj_per_mol": 0.00}
{"conformer": "2", "shape": "C1-O2-C3-O4 0°; O2-C3-C5-C6 -130°", "delta_e_kj_per_mol": 6.50}
{"conformer": "3", "shape": "C1-O2-C3-O4 0°; O2-C3-C5-C6 59°", "delta_e_kj_per_mol": 6.96}
{"conformer": "4", "shape": "C1-O2-C3-O4 0°; O2-C3-C5-C6 54°", "delta_e_kj_per_mol": 7.67}
{"conformer": "5", "shape": "C1-O2-C3-O4 -1°; O2-C3-C5-C6 -98°", "delta_e_kj_per_mol": 7.79}